Computed isomers of C9H14N4O5S2 (gas phase, 298.15 K, ±0.013 eV):

| isomer | ΔH relative to the lowest isomer listed (eV) |
| --- | --- |
| COC(=O)[C@@H]1CNC[C@@](O)(S(=O)(=O)Nc2cnsn2)C1 | 0.000 |
| COC(=O)[C@@H]1CNC[C@](O)(S(=O)(=O)Nc2cnsn2)C1 | 0.049 |